# Calculated bond dissociation enthalpy by substituent (isolated molecules, 298.15 K, from a machine-learned potential, ±2 kJ/mol)

substituent,molecule,product,bond dissociation enthalpy (kJ/mol)
amino,CS(=O)(=O)c1ccc(N)o1,CS(=O)(=O)c1[c]cc(N)o1 + [H],507.3
methoxy,COc1ccc(S(C)(=O)=O)o1,COc1c[c]c(S(C)(=O)=O)o1 + [H],507.7
tert-butyl,CC(C)(C)c1ccc(S(C)(=O)=O)o1,CC(C)(C)c1c[c]c(S(C)(=O)=O)o1 + [H],507.9
hydroxy,CS(=O)(=O)c1ccc(O)o1,CS(=O)(=O)c1[c]cc(O)o1 + [H],508.0
acetoxy,CC(=O)Oc1ccc(S(C)(=O)=O)o1,CC(=O)Oc1c[c]c(S(C)(=O)=O)o1 + [H],508.5
hydroxymethyl,CS(=O)(=O)c1ccc(CO)o1,CS(=O)(=O)c1[c]cc(CO)o1 + [H],508.9
2-hydroxyethyl,CS(=O)(=O)c1ccc(CCO)o1,CS(=O)(=O)c1[c]cc(CCO)o1 + [H],509.0
vinyl,C=Cc1ccc(S(C)(=O)=O)o1,C=Cc1c[c]c(S(C)(=O)=O)o1 + [H],509.1
H,CS(=O)(=O)c1ccco1,CS(=O)(=O)c1[c]cco1 + [H],509.6
acetyl,CC(=O)c1ccc(S(C)(=O)=O)o1,CC(=O)c1c[c]c(S(C)(=O)=O)o1 + [H],509.7
nitro,CS(=O)(=O)c1ccc([N+](=O)[O-])o1,CS(=O)(=O)c1[c]cc([N+](=O)[O-])o1 + [H],511.9
trifluoromethyl,CS(=O)(=O)c1ccc(C(F)(F)F)o1,CS(=O)(=O)c1[c]cc(C(F)(F)F)o1 + [H],512.0

substituent,molecule,product,bond dissociation enthalpy (kJ/mol)
dimethylamino,CN(C)C1C=CC=CC1=O,CN(C)C1C=[C]C=CC1=O + [H],468.5
tert-butyl,CC(C)(C)C1C=CC=CC1=O,CC(C)(C)C1C=[C]C=CC1=O + [H],468.9
allyl,C=CCC1C=CC=CC1=O,C=CCC1C=[C]C=CC1=O + [H],469.5
4-aminophenyl,Nc1ccc(C2C=CC=CC2=O)cc1,Nc1ccc(C2C=[C]C=CC2=O)cc1 + [H],469.6
2-furyl,O=C1C=CC=CC1c1ccco1,O=C1C=C[C]=CC1c1ccco1 + [H],469.7
propynyl,CC#CC1C=CC=CC1=O,CC#CC1C=[C]C=CC1=O + [H],469.7
4-methoxyphenyl,COc1ccc(C2C=CC=CC2=O)cc1,COc1ccc(C2C=[C]C=CC2=O)cc1 + [H],469.7
cyclobutyl,O=C1C=CC=CC1C1CCC1,O=C1C=C[C]=CC1C1CCC1 + [H],469.7
phenyl,O=C1C=CC=CC1c1ccccc1,O=C1C=C[C]=CC1c1ccccc1 + [H],469.8
4-methylphenyl,Cc1ccc(C2C=CC=CC2=O)cc1,Cc1ccc(C2C=[C]C=CC2=O)cc1 + [H],469.8
methoxymethyl,COCC1C=CC=CC1=O,COCC1C=[C]C=CC1=O + [H],469.9
vinyl,C=CC1C=CC=CC1=O,C=CC1C=[C]C=CC1=O + [H],469.9
4-fluorophenyl,O=C1C=CC=CC1c1ccc(F)cc1,O=C1C=C[C]=CC1c1ccc(F)cc1 + [H],470.1
propargyl,C#CCC1C=CC=CC1=O,C#CCC1C=[C]C=CC1=O + [H],470.2
carboxymethyl,O=C(O)CC1C=CC=CC1=O,O=C(O)CC1C=[C]C=CC1=O + [H],470.3
aminomethyl,NCC1C=CC=CC1=O,NCC1C=[C]C=CC1=O + [H],470.4
methoxycarbonyl,COC(=O)C1C=CC=CC1=O,COC(=O)C1C=[C]C=CC1=O + [H],470.5
acetamido,CC(=O)NC1C=CC=CC1=O,CC(=O)NC1C=[C]C=CC1=O + [H],470.6
4-(trifluoromethyl)phenyl,O=C1C=CC=CC1c1ccc(C(F)(F)F)cc1,O=C1C=C[C]=CC1c1ccc(C(F)(F)F)cc1 + [H],470.6
chloromethyl,O=C1C=CC=CC1CCl,O=C1C=C[C]=CC1CCl + [H],470.7
fluoromethyl,O=C1C=CC=CC1CF,O=C1C=C[C]=CC1CF + [H],470.8
4-cyanophenyl,N#Cc1ccc(C2C=CC=CC2=O)cc1,N#Cc1ccc(C2C=[C]C=CC2=O)cc1 + [H],470.8
4-nitrophenyl,O=C1C=CC=CC1c1ccc([N+](=O)[O-])cc1,O=C1C=C[C]=CC1c1ccc([N+](=O)[O-])cc1 + [H],470.9
hydroxy,O=C1C=CC=CC1O,O=C1C=C[C]=CC1O + [H],471.0
hydroxymethyl,O=C1C=CC=CC1CO,O=C1C=C[C]=CC1CO + [H],471.0
fluoro,O=C1C=CC=CC1F,O=C1C=C[C]=CC1F + [H],471.3
chloro,O=C1C=CC=CC1Cl,O=C1C=C[C]=CC1Cl + [H],471.3
dimethylphosphino,CP(C)C1C=CC=CC1=O,CP(C)C1C=[C]C=CC1=O + [H],471.5
formyl,O=CC1C=CC=CC1=O,O=CC1C=[C]C=CC1=O + [H],471.5
nitro,O=C1C=CC=CC1[N+](=O)[O-],O=C1C=C[C]=CC1[N+](=O)[O-] + [H],471.6
difluoromethyl,O=C1C=CC=CC1C(F)F,O=C1C=C[C]=CC1C(F)F + [H],471.7
cyanomethyl,N#CCC1C=CC=CC1=O,N#CCC1C=[C]C=CC1=O + [H],471.7
trifluoromethoxy,O=C1C=CC=CC1OC(F)(F)F,O=C1C=C[C]=CC1OC(F)(F)F + [H],472.0
bromo,O=C1C=CC=CC1Br,O=C1C=C[C]=CC1Br + [H],472.1
carbamoyl,NC(=O)C1C=CC=CC1=O,NC(=O)C1C=[C]C=CC1=O + [H],472.2
acetoxy,CC(=O)OC1C=CC=CC1=O,CC(=O)OC1C=[C]C=CC1=O + [H],472.4
trimethylsilyl,C[Si](C)(C)C1C=CC=CC1=O,C[Si](C)(C)C1C=[C]C=CC1=O + [H],472.4
methylsulfonyl,CS(=O)(=O)C1C=CC=CC1=O,CS(=O)(=O)C1C=[C]C=CC1=O + [H],472.6
silyl,O=C1C=CC=CC1[SiH3],O=C1C=C[C]=CC1[SiH3] + [H],473.0
carboxy,O=C(O)C1C=CC=CC1=O,O=C(O)C1C=[C]C=CC1=O + [H],473.7

substituent,molecule,product,bond dissociation enthalpy (kJ/mol)
bromo,CSC1CN(Br)CCO1,CSC1CN(Br)C[CH]O1 + [H],405.0
H,CSC1CNCCO1,CSC1CNC[CH]O1 + [H],405.5
tert-butyl,CSC1CN(C(C)(C)C)CCO1,CSC1CN(C(C)(C)C)C[CH]O1 + [H],407.5
hydroxymethyl,CSC1CN(CO)CCO1,CSC1CN(CO)C[CH]O1 + [H],407.8
benzyl,CSC1CN(Cc2ccccc2)CCO1,CSC1CN(Cc2ccccc2)C[CH]O1 + [H],408.0
mercapto,CSC1CN(S)CCO1,CSC1CN(S)C[CH]O1 + [H],408.1
isopropyl,CSC1CN(C(C)C)CCO1,CSC1CN(C(C)C)C[CH]O1 + [H],408.2
dimethylamino,CSC1CN(N(C)C)CCO1,CSC1CN(N(C)C)C[CH]O1 + [H],408.3
vinyl,C=CN1CCOC(SC)C1,C=CN1C[CH]OC(SC)C1 + [H],408.6
amino,CSC1CN(N)CCO1,CSC1CN(N)C[CH]O1 + [H],408.8
ethyl,CCN1CCOC(SC)C1,CCN1C[CH]OC(SC)C1 + [H],408.8
ethynyl,C#CN1CCOC(SC)C1,C#CN1C[CH]OC(SC)C1 + [H],408.9
methyl,CSC1CN(C)CCO1,CSC1CN(C)C[CH]O1 + [H],409.0
cyclopropyl,CSC1CN(C2CC2)CCO1,CSC1CN(C2CC2)C[CH]O1 + [H],409.3
acetoxy,CSC1CN(OC(C)=O)CCO1,CSC1CN(OC(C)=O)C[CH]O1 + [H],409.3
phenyl,CSC1CN(c2ccccc2)CCO1,CSC1CN(c2ccccc2)C[CH]O1 + [H],409.4
chloro,CSC1CN(Cl)CCO1,CSC1CN(Cl)C[CH]O1 + [H],409.5
trifluoromethyl,CSC1CN(C(F)(F)F)CCO1,CSC1CN(C(F)(F)F)C[CH]O1 + [H],409.5
hydroxy,CSC1CN(O)CCO1,CSC1CN(O)C[CH]O1 + [H],409.6
fluoro,CSC1CN(F)CCO1,CSC1CN(F)C[CH]O1 + [H],409.7
cyano,CSC1CN(C#N)CCO1,CSC1CN(C#N)C[CH]O1 + [H],409.8
aminomethyl,CSC1CN(CN)CCO1,CSC1CN(CN)C[CH]O1 + [H],409.9
acetamido,CSC1CN(NC(C)=O)CCO1,CSC1CN(NC(C)=O)C[CH]O1 + [H],409.9
methoxy,CON1CCOC(SC)C1,CON1C[CH]OC(SC)C1 + [H],409.9
carbamoyl,CSC1CN(C(N)=O)CCO1,CSC1CN(C(N)=O)C[CH]O1 + [H],410.2
nitro,CSC1CN([N+](=O)[O-])CCO1,CSC1CN([N+](=O)[O-])C[CH]O1 + [H],410.4
methylsulfonyl,CSC1CN(S(C)(=O)=O)CCO1,CSC1CN(S(C)(=O)=O)C[CH]O1 + [H],410.7
formyl,CSC1CN(C=O)CCO1,CSC1CN(C=O)C[CH]O1 + [H],411.2
methoxycarbonyl,COC(=O)N1CCOC(SC)C1,COC(=O)N1C[CH]OC(SC)C1 + [H],411.2
carboxy,CSC1CN(C(=O)O)CCO1,CSC1CN(C(=O)O)C[CH]O1 + [H],411.7
acetyl,CSC1CN(C(C)=O)CCO1,CSC1CN(C(C)=O)C[CH]O1 + [H],413.4
methylthio,CSC1CN(SC)CCO1,CSC1CN(SC)C[CH]O1 + [H],414.5